Acidities (calculated, isolated molecules, 298.15 K, ±2 kJ/mol)

CNC(=O)c1cccc(C2CC2)c1

{"ion_formed": "C[N-]C(=O)c1cccc(C2CC2)c1", "atom": "N", "deprotonation_enthalpy_kj_per_mol": 1480.8}

CNC(=O)c1cccc(C=O)c1

{"ion_formed": "C[N-]C(=O)c1cccc(C=O)c1", "atom": "N", "deprotonation_enthalpy_kj_per_mol": 1451.4}

CNC(=O)c1cccc(CO)c1

{"ion_formed": "C[N-]C(=O)c1cccc(CO)c1", "atom": "N", "deprotonation_enthalpy_kj_per_mol": 1468.8}
{"ion_formed": "CNC(=O)c1cccc(C[O-])c1", "atom": "O", "deprotonation_enthalpy_kj_per_mol": 1514.0}

CNC(=O)c1cccc(Cc2ccccc2)c1

{"ion_formed": "C[N-]C(=O)c1cccc(Cc2ccccc2)c1", "atom": "N", "deprotonation_enthalpy_kj_per_mol": 1476.7}

CNC(=O)c1cccc(Cl)c1

{"ion_formed": "C[N-]C(=O)c1cccc(Cl)c1", "atom": "N", "deprotonation_enthalpy_kj_per_mol": 1460.6}

CNC(=O)c1cccc(F)c1

{"ion_formed": "C[N-]C(=O)c1cccc(F)c1", "atom": "N", "deprotonation_enthalpy_kj_per_mol": 1464.9}